**Heats of reaction, computed (isolated molecules, 298.15 K, ±4 kJ/mol)**

reaction                                                                                                 type                                             heat of reaction (kJ/mol)
CS(=O)c1ncccc1-c1cccs1 + O[N+](=O)[O-] (nitric acid) → CS(=O)c1ncc([N+](=O)[O-])cc1-c1cccs1 + O (water)  nitration of the aromatic ring with nitric acid  -111.5
CS(=O)c1ncccc1-c1cccs1 + ClCl (chlorine) → CS(=O)c1nc(Cl)ccc1-c1cccs1 + Cl (hydrogen chloride)           chlorination of the aromatic ring                -126.3
CS(=O)c1ncccc1-c1cccs1 + ClCl (chlorine) → CS(=O)c1ncccc1-c1ccc(Cl)s1 + Cl (hydrogen chloride)           chlorination of the aromatic ring                -105.8
CS(=O)c1ncccc1-c1cccs1 + ClCl (chlorine) → O=S(CCl)c1ncccc1-c1cccs1 + Cl (hydrogen chloride)             chlorination of a saturated carbon               -106.3
CS(=O)c1ncccc1-c1cccs1 + O[N+](=O)[O-] (nitric acid) → CS(=O)c1ncccc1-c1ccc([N+](=O)[O-])s1 + O (water)  nitration of the aromatic ring with nitric acid  -109.5